**Enthalpies of isomers, computed (isolated molecules, 298.15 K)**

C4H6N4 (±0.4 kcal/mol):

isomer	ΔH relative to the lowest isomer listed (kcal/mol)
NNc1ncccn1	0.0
NCc1cncnn1	15.0
C=Cc1nnn(C)n1	21.8
NNc1cccnn1	26.8
NCc1cnnnc1	32.0

C7H14N2 (±0.19 kcal/mol):

isomer	ΔH relative to the lowest isomer listed (kcal/mol)
CN(C)[N@@]1C[C@@H]1C1CC1	0.0
CN(C)[N@@]1C[C@H]1C1CC1	2.8

C7H7BrO (±0.19 kcal/mol):

isomer	ΔH relative to the lowest isomer listed (kcal/mol)
C#CC/C=C/C(=O)CBr	0.0
C#CC/C=C\C(=O)CBr	2.0

C10H8F3NO3 (±0.7 kcal/mol):

isomer	ΔH relative to the lowest isomer listed (kcal/mol)
N#Cc1ccc(CC(O)(O)OC(F)(F)F)cc1	0.0
O=C(/C=C/c1ccncc1)OCOC(F)(F)F	16.6
O=C1N[C@@H](Oc2ccccc2)[C@@H]1OC(F)(F)F	24.3
O=C(CO)O/N=C/c1ccc(C(F)(F)F)cc1	40.5

C7H10O (±0.18 kcal/mol):

isomer	ΔH relative to the lowest isomer listed (kcal/mol)
C=C(C)/C=C/CC=O	0.0
C=C(C)/C=C\CC=O	3.4

C14H24N6OS (±0.3 kcal/mol):

isomer	ΔH relative to the lowest isomer listed (kcal/mol)
C[C@@]1(O)CCC[C@@H](/C(=N\c2n[nH]c3c2CNCN3)SCN)C1	0.0
C[C@@]1(O)CCC[C@@H](/C(=N/c2n[nH]c3c2CNCN3)SCN)C1	2.7
C[C@@]1(O)CCC[C@H](/C(=N\c2n[nH]c3c2CNCN3)SCN)C1	3.3
C[C@@]1(O)CCC[C@H](/C(=N/c2n[nH]c3c2CNCN3)SCN)C1	6.1